## Computed enthalpies of isomers (isolated molecules, 298.15 K)

### C12H13N3O3 (±0.8 kcal/mol)

isomer,enthalpy above the lowest of these (kcal/mol)
CO/C(CCC#N)=N/Cc1ccc([N+](=O)[O-])cc1,101.8
C=C[C@@H](N/C=C/c1ccc([N+](=O)[O-])cc1)C(N)=O,95.0
N#Cc1ccc(CNC(=O)[C@@H](N)CC(=O)O)cc1,0.0
C#CCCNC(=O)[C@@H](N)c1ccc([N+](=O)[O-])cc1,113.1
CN(CCC#N)C(=O)Cc1ccc([N+](=O)[O-])cc1,83.3

### C17H25NO2 (±0.3 kcal/mol)

isomer,enthalpy above the lowest of these (kcal/mol)
Cc1cccc(NC(=O)C[C@@H]2CCC[C@@H]2CCO)c1C,3.3
Cc1cccc(NC(=O)C[C@@H]2CCC[C@H]2CCO)c1C,0.0

### C10H21N2OPS (±0.2 kcal/mol)

isomer,enthalpy above the lowest of these (kcal/mol)
CN([C@@H](C=O)N[C@@H]1CCCSC1)P(C)C,0.0
CN([C@@H](C=O)N[C@H]1CCCSC1)P(C)C,4.8